Pyramid cut from silver, Ag20, heated, 1.5 ps at each temperature, calculated:

temperature (K)  bonds left from before heating  pieces  outcome
300              100%                            1       holds its shape
700              100%                            1       holds its shape
1100             98%                             1       holds its shape
1600             85%                             1       rearranges
2200             60%                             1       loses its order

Relaxed (Å):
Ag -2.76 0.49 -0.13
Ag -4.10 2.84 -0.58
Ag -1.43 -1.90 0.41
Ag -1.50 0.14 2.32
Ag -1.39 2.86 -0.63
Ag -1.44 2.30 4.15
Ag -2.80 2.62 1.80
Ag 0.02 -2.09 2.82
Ag -0.01 0.36 -0.26
Ag 0.02 -0.05 4.66
Ag -0.04 2.51 1.78
Ag 0.02 2.05 6.42
Ag 0.15 4.87 0.54
Ag 1.42 -1.90 0.40
Ag 1.49 0.17 2.30
Ag 1.34 2.78 -0.72
Ag 1.42 2.33 4.11
Ag 2.69 2.70 1.72
Ag 2.76 0.48 -0.15
Ag 4.05 2.86 -0.63


Skateboard cut from zinc sulfide, Zn12S12:

Root-mean-square spreads of the atoms along three axes (Å): as cut 4.7 × 2.7 × 1.3, relaxed 2.5 × 2.2 × 1.6

Energy released: 24.6 eV, ±2%


Snake cut from lithium fluoride, Li16F16, heated, 1.5 ps at each temperature:

| temperature (K) | bonds left from before heating | pieces | outcome |
| --- | --- | --- | --- |
| 300 | 100% | 1 | bends but holds |
| 700 | 100% | 1 | bends but holds |
| 1100 | 92% | 1 | bends but holds |
| 1600 | 63% | 1 | loses its order |
| 2200 | 35% | 1 | loses its order |